**Geometry, computed (gas phase, Å, at the energy minimum)**

NC(=O)C/C=N\CCl, C4H7ClN2O

Rotational constants (GHz): 2.956, 1.058, 0.836

15
NC(=O)C/C=N\CCl C4H7ClN2O
C -1.3815 -1.1579 -1.3470
C 1.1548 0.8593 1.0972
H -2.1477 -1.4390 -2.0581
O 1.2570 1.5541 2.0873
C -1.1552 0.3598 0.4162
H -1.1303 -2.0039 -0.7100
Cl 0.0799 -0.8248 -2.3479
N 1.9386 0.9962 -0.0003
N -1.8137 0.0052 -0.6143
H -0.1036 -0.5602 2.0107
C 0.1012 -0.2367 0.9912
H -1.5370 1.2237 0.9550
H 2.5614 1.7829 -0.0326
H 0.4671 -1.0750 0.4047
H 1.7090 0.5162 -0.8521

NC(=O)C/C=N/CF, C4H7FN2O

Rotational constants (GHz): 6.311, 0.900, 0.799

15
NC(=O)C/C=N/CF C4H7FN2O
H 1.6303 2.5597 0.0065
C -1.3248 -1.3522 -0.8080
F 1.8953 1.7537 1.8184
O -2.0671 -2.3070 -0.9451
C -1.0891 -0.7941 0.5888
H -0.8478 -1.1170 -2.7514
N -0.7309 -0.7151 -1.8389
H 0.1742 0.3564 1.9592
C 1.8140 1.5816 0.4473
C 0.0344 0.1462 0.8993
H -1.0121 -1.6566 1.2512
N 0.7821 0.6897 0.0294
H -0.0106 -0.0356 -1.6499
H -2.0205 -0.3012 0.8828
H 2.7726 1.1915 0.1107

NC(=O)C/C=N\CF, C4H7FN2O

Rotational constants (GHz): 3.641, 1.404, 1.140

15
NC(=O)C/C=N\CF C4H7FN2O
C 0.6627 -1.2044 -1.0621
H -1.3354 2.1510 1.6594
C 1.0447 0.8702 0.2280
H -1.1970 -1.3560 -0.1923
N 0.4297 1.2009 1.2868
H -0.3558 -2.8555 -0.4596
H -0.4953 0.6156 -1.2676
C 0.5279 0.3139 -1.0783
H 2.1254 0.9805 0.2702
N -0.4172 -1.8604 -0.5717
H -1.1190 0.5584 2.4353
O 1.6710 -1.7655 -1.4415
C -0.9557 1.1397 1.5307
F -1.7609 0.5423 0.5387
H 1.1749 0.6691 -1.8761